Proton affinities (calculated, gas phase, 298.15 K, ±0.6 kcal/mol):

C#Cc1cccc(S(=O)(=O)NCCC)c1:

| ion formed | atom | proton affinity (kcal/mol) |
| --- | --- | --- |
| C#Cc1cccc(S(=O)(=[OH+])NCCC)c1 | O | 199.6 |

CSCNC(=O)CCl:

| ion formed | atom | proton affinity (kcal/mol) |
| --- | --- | --- |
| CSCNC(=[OH+])CCl | O | 205.2 |
| C[SH+]CNC(=O)CCl | S | 200.2 |

FC(F)(F)Oc1ccc(C2CCC2)cc1:

| ion formed | atom | proton affinity (kcal/mol) |
| --- | --- | --- |
| FC(F)(F)[OH+]c1ccc(C2CCC2)cc1 | O | 168.9 |

NC(=O)CCCCCCO:

| ion formed | atom | proton affinity (kcal/mol) |
| --- | --- | --- |
| NC(=[OH+])CCCCCCO | O | 225.3 |